Computed reaction energies (gas phase, 298.15 K, ±0.7 kcal/mol):

reaction: type | reaction enthalpy (kcal/mol)
NCC=CC(=O)C[N+](=O)[O-] + O (water) = NCCC(O)C(=O)C[N+](=O)[O-]: addition of water to the C=C bond | -12.8
NCC=CC(=O)C[N+](=O)[O-] + CO (methanol) = COC(O)(C=CCN)C[N+](=O)[O-]: addition of methanol to the carbonyl group | -11.8
NCC=CC(=O)C[N+](=O)[O-] + 3 [H][H] (hydrogen) = NCC=CC(=O)CN + 2 O (water): reduction of the nitro group with hydrogen | -108.2
NCC=CC(=O)C[N+](=O)[O-] + BrBr (bromine) = NCC(Br)C(Br)C(=O)C[N+](=O)[O-]: addition of bromine to the C=C bond | -25.3
NCC=CC(=O)C[N+](=O)[O-] + ClCl (chlorine) = NC(Cl)C=CC(=O)C[N+](=O)[O-] + Cl (hydrogen chloride): chlorination of a saturated carbon | -33.1
NCC=CC(=O)C[N+](=O)[O-] + C=CC=C (1,3-butadiene) = NCC1CC=CCC1C(=O)C[N+](=O)[O-]: Diels-Alder reaction with 1,3-butadiene | -38.6
NCC=CC(=O)C[N+](=O)[O-] + CN (methylamine) = CN=C(C=CCN)C[N+](=O)[O-] + O (water): imine formation with methylamine | -3.8
NCC=CC(=O)C[N+](=O)[O-] + O (water) = NCC(O)CC(=O)C[N+](=O)[O-]: addition of water to the C=C bond | -12.7
NCCC(=O)C=CCBr + ClCl (chlorine) = NC(Cl)CC(=O)C=CCBr + Cl (hydrogen chloride): chlorination of a saturated carbon | -33.8
NCCC(=O)C=CCBr + C (methane) = CBr (bromomethane) + CC=CC(=O)CCN: exchange of groups with methane | 2.4
NCCC(=O)C=CCBr + O (water) = NCCC(=O)C(O)CCBr: addition of water to the C=C bond | -10.7
NCCC(=O)C=CCBr + CN (methylamine) = CN=C(C=CCBr)CCN + O (water): imine formation with methylamine | -0.2
NCCC(=O)C=CCBr + Br (hydrogen bromide) = NCCC(=O)CC(Br)CBr: addition of hydrogen bromide to the C=C bond | -16.0
NCCC(=O)C=CCBr + Br (hydrogen bromide) = NCCC(=O)C(Br)CCBr: addition of hydrogen bromide to the C=C bond | -15.4
NCCC(=O)C=CCBr + O (water) = NCCC(=O)CC(O)CBr: addition of water to the C=C bond | -12.5
NCCC(=O)C=CCBr + C=CC=C (1,3-butadiene) = NCCC(=O)C1CC=CCC1CBr: Diels-Alder reaction with 1,3-butadiene | -40.6
NCCC(=O)C=CCC(=O)O = CC=CC(=O)CCN + O=C=O (carbon dioxide): loss of carbon dioxide | -8.3
NCCC(=O)C=CCC(=O)O + ClCl (chlorine) = NCCC(=O)C=CC(Cl)C(=O)O + Cl (hydrogen chloride): chlorination of a saturated carbon | -23.4
NCCC(=O)C=CCC(=O)O + Cl (hydrogen chloride) = NCCC(=O)CC(Cl)CC(=O)O: addition of hydrogen chloride to the C=C bond | -18.1
NCCC(=O)C=CCC(=O)O + [H][H] (hydrogen) = NCCC(=O)CCCC(=O)O: hydrogenation of the C=C bond | -28.7
NCCC(=O)C=CCC(=O)O + C (methane) = CCCN + O=CC=CCC(=O)O: exchange of groups with methane | 10.0
NCCC(=O)C=CCC(=O)O + Br (hydrogen bromide) = NCCC(=O)C(Br)CCC(=O)O: addition of hydrogen bromide to the C=C bond | -17.1
NCCC(=O)C=CCC(=O)O + ClCl (chlorine) = NC(Cl)CC(=O)C=CCC(=O)O + Cl (hydrogen chloride): chlorination of a saturated carbon | -32.6
NCCC(=O)C=CCC(=O)O + C (methane) = CC=CCC(=O)O + NCCC=O: exchange of groups with methane | 10.2